# Geometry, calculated (isolated molecules, Å, at the energy minimum)

## CCC(=S)CF, C4H7FS

13
C4H7FS
F 0.199 1.339 -1.565
H 1.532 0.525 0.315
H 1.265 -0.967 1.234
H -0.777 1.304 0.870
H -0.205 -0.329 -2.622
S 0.033 -2.442 -0.777
C 0.780 -0.198 0.637
H 0.156 0.990 2.330
H -1.052 -0.179 1.796
C -0.294 0.524 1.456
C 0.188 -0.842 -0.578
C -0.376 0.080 -1.629
H -1.449 0.195 -1.467

Rotational constants (GHz): 3.530, 2.197, 1.500

## CSCC(=O)/N=C\C(N)=O, C5H8N2O2S

18
C5H8N2O2S
C -0.326 -0.370 -1.343
H -1.601 -0.116 2.318
C -1.461 1.328 0.910
H 1.552 -1.246 -1.846
C 1.850 -1.098 0.939
S 1.960 0.370 -0.099
H 2.416 -1.918 0.503
H 0.815 -1.395 1.088
O -0.888 -1.417 -1.093
H 1.363 0.449 -2.381
H -1.981 2.485 -0.861
H 2.286 -0.829 1.898
H -1.695 -0.710 0.678
N -1.005 0.838 -1.509
O -1.378 2.293 1.643
N -1.566 0.048 1.328
C -1.497 1.554 -0.585
C 1.155 -0.266 -1.589

Rotational constants (GHz): 1.507, 0.924, 0.786

## CC(=O)Nc1cc(S)co1, C6H7NO2S

17
C6H7NO2S
H -0.118 0.049 1.970
C -2.585 -0.834 -0.020
C -2.170 -0.594 1.246
O -1.554 -0.629 -0.898
H 3.860 0.357 -0.992
N 0.640 0.013 -0.906
H 0.553 -0.120 -1.897
C -0.490 -0.245 -0.151
H 2.988 1.782 -1.548
H -3.521 -1.144 -0.444
C 2.914 0.706 -1.395
H -3.132 0.431 3.100
C 1.834 0.440 -0.379
H 2.724 0.228 -2.353
O 1.989 0.608 0.812
S -3.146 -0.841 2.682
C -0.784 -0.208 1.171

Rotational constants (GHz): 3.208, 0.547, 0.470

## C=C(C)CC(=O)N(C)Cc1ccc([N+](=O)[O-])cc1, C13H16N2O3

34
C13H16N2O3
H -2.451 2.689 -0.838
H 0.908 2.927 -1.200
C 3.153 -1.396 0.170
C 1.001 1.583 1.159
C -2.533 1.770 -0.260
O 3.935 -3.977 -0.029
C 1.529 0.176 1.039
H -1.723 -0.967 -0.046
C 2.694 -0.093 0.323
H 0.728 -3.020 1.905
H -0.630 2.238 -1.740
N 2.891 -3.802 0.582
C 1.260 -2.189 1.469
C 2.420 -2.421 0.744
C -2.691 0.580 -1.176
O 2.209 -4.693 1.066
H -2.856 1.715 -2.948
H -3.411 1.847 0.381
H -0.083 -0.668 2.173
N -0.110 1.823 0.247
H -3.435 -0.810 0.275
C 0.819 -0.882 1.615
C -2.687 -0.767 -0.517
H -2.889 -1.555 -1.239
H 0.772 1.195 -1.552
H -3.000 -0.118 -3.140
O -1.579 1.255 1.865
H 0.643 1.769 2.168
C -2.853 0.734 -2.491
C -1.373 1.601 0.708
H 4.052 -1.623 -0.380
H 3.252 0.722 -0.118
C 0.250 2.059 -1.136
H 1.788 2.300 0.921

Rotational constants (GHz): 0.730, 0.220, 0.202

## O=C(O)[C@H]1CCC=C1F, C6H7FO2

16
C6H7FO2
H -1.444 -2.961 -1.165
H 2.451 1.346 0.738
F 1.960 0.253 -1.727
H -1.672 0.052 0.908
H 0.127 1.913 1.920
H -1.361 1.595 0.121
C 0.278 0.973 1.392
O 0.381 -2.217 -0.032
C 1.140 0.457 -0.693
C -0.362 -1.523 -0.672
C -0.901 0.664 0.445
C -0.273 -0.019 -0.796
H -0.758 0.284 -1.722
C 1.466 1.000 0.472
O -1.433 -2.009 -1.332
H 0.401 0.191 2.144

Rotational constants (GHz): 2.345, 1.460, 1.146

## CC(C)[C@H](N)C(=O)NCCl, C6H13ClN2O

23
C6H13ClN2O
H 0.769 -3.162 0.105
N -0.094 1.795 1.309
H 1.595 -1.023 -0.871
H 0.725 -1.045 1.388
O 1.765 1.220 0.143
H -0.990 1.446 1.611
C 0.699 0.912 0.640
Cl -0.564 4.081 -0.025
H 0.138 -0.932 -2.848
H -0.158 3.637 2.243
H -1.480 -1.473 1.357
C 0.169 -0.523 0.604
H 1.278 3.308 1.217
H -1.275 -0.648 -1.854
N -1.244 -0.565 0.985
H -1.832 -0.418 0.174
C 0.235 -2.670 -0.709
H -0.831 -2.865 -0.583
C 0.523 -1.175 -0.740
H 0.543 -3.138 -1.643
C 0.210 3.172 1.337
H 0.011 0.568 -1.936
C -0.193 -0.501 -1.905

Rotational constants (GHz): 2.135, 0.548, 0.533